# Conformers of O=CC[C@H](CCF)c1cccs1 (computed, isolated molecules, atoms numbered as in the SMILES, hydrogens last, machine-learned potential, ±0.4 kJ/mol)

conformer	shape	energy above the lowest (kJ/mol)
1	O1-C2-C3-C4 13°; C2-C3-C4-C5 -166°; C3-C4-C5-C6 175°; C4-C5-C6-F7 -63°; C3-C4-C8-C9 -112°	0.00
2	O1-C2-C3-C4 -7°; C2-C3-C4-C5 -73°; C3-C4-C5-C6 174°; C4-C5-C6-F7 -180°; C3-C4-C8-C9 -117°	1.79
3	O1-C2-C3-C4 -7°; C2-C3-C4-C5 -67°; C3-C4-C5-C6 -70°; C4-C5-C6-F7 68°; C3-C4-C8-C9 23°	2.05
4	O1-C2-C3-C4 -16°; C2-C3-C4-C5 -84°; C3-C4-C5-C6 58°; C4-C5-C6-F7 -73°; C3-C4-C8-C9 -118°	2.47
5	O1-C2-C3-C4 -137°; C2-C3-C4-C5 -177°; C3-C4-C5-C6 175°; C4-C5-C6-F7 -63°; C3-C4-C8-C9 58°	4.33